## Computed bond lengths and angles (isolated molecules, atoms numbered as in the SMILES, hydrogens last)

### FC(F)(F)Oc1cc2c(S[C@H]3CC[C@H]4COC[C@H]43)cccc2cn1

bond,length (Å)
F1-C2,1.325
C2-F3,1.325
C2-F4,1.326
C2-O5,1.358
O5-C6,1.380
C6:C7,1.372
C7:C8,1.408
C8:C9,1.430
C9-S10,1.770
S10-C11,1.815
C11-C12,1.525
C12-C13,1.530
C13-C14,1.545
C14-C15,1.524
C15-O16,1.417
O16-C17,1.421
C17-C18,1.538
C9:C19,1.375
C19:C20,1.415
C20:C21,1.368
C21:C22,1.416
C22:C23,1.411
C23:N24,1.317
N24:C6,1.334
C22:C8,1.418
C18-C11,1.535
C18-C14,1.560

angle,value (degrees)
F1-C2-F3,108.1
F1-C2-F4,108.1
F1-C2-O5,106.2
F3-C2-F4,108.5
F3-C2-O5,112.9
F4-C2-O5,112.8
C2-O5-C6,120.4
O5-C6-C7,115.5
O5-C6-N24,118.6
C7-C6-N24,125.9
C6-C7-C8,117.9
C7-C8-C9,123.7
C7-C8-C22,117.6
C9-C8-C22,118.6

### FC(F)(F)Oc1cc2c(S[C@H]3CC[C@H]4COC[C@@H]43)cccc2cn1

bond,length (Å)
F1-C2,1.326
C2-F3,1.325
C2-F4,1.325
C2-O5,1.358
O5-C6,1.380
C6:C7,1.371
C7:C8,1.408
C8:C9,1.429
C9-S10,1.768
S10-C11,1.816
C11-C12,1.560
C12-C13,1.557
C13-C14,1.519
C14-C15,1.509
C15-O16,1.441
O16-C17,1.442
C17-C18,1.511
C9:C19,1.375
C19:C20,1.415
C20:C21,1.368
C21:C22,1.416
C22:C23,1.411
C23:N24,1.317
N24:C6,1.335
C22:C8,1.418
C18-C11,1.516
C18-C14,1.521

angle,value (degrees)
F1-C2-F3,108.1
F1-C2-F4,108.6
F1-C2-O5,112.8
F3-C2-F4,108.1
F3-C2-O5,106.1
F4-C2-O5,112.9
C2-O5-C6,120.4
O5-C6-C7,115.5
O5-C6-N24,118.6
C7-C6-N24,125.9
C6-C7-C8,117.9
C7-C8-C9,123.7
C7-C8-C22,117.7
C9-C8-C22,118.6

### FC(F)(F)Oc1cc2c(S[C@H]3CC[C@@H]4COC[C@H]43)cccc2cn1

bond,length (Å)
F1-C2,1.325
C2-F3,1.325
C2-F4,1.326
C2-O5,1.357
O5-C6,1.380
C6:C7,1.372
C7:C8,1.408
C8:C9,1.433
C9-S10,1.759
S10-C11,1.807
C11-C12,1.567
C12-C13,1.551
C13-C14,1.516
C14-C15,1.508
C15-O16,1.440
O16-C17,1.440
C17-C18,1.513
C9:C19,1.376
C19:C20,1.415
C20:C21,1.366
C21:C22,1.417
C22:C23,1.410
C23:N24,1.317
N24:C6,1.333
C22:C8,1.417
C18-C11,1.529
C18-C14,1.520

angle,value (degrees)
F1-C2-F3,108.0
F1-C2-F4,108.5
F1-C2-O5,112.9
F3-C2-F4,108.2
F3-C2-O5,106.2
F4-C2-O5,112.7
C2-O5-C6,120.2
O5-C6-C7,115.5
O5-C6-N24,118.7
C7-C6-N24,125.8
C6-C7-C8,118.0
C7-C8-C9,123.5
C7-C8-C22,117.6
C9-C8-C22,118.9

### FC(F)(F)Oc1cc2c(S[C@H]3CC[C@@H]4COC[C@@H]43)cccc2cn1

bond,length (Å)
F1-C2,1.325
C2-F3,1.325
C2-F4,1.326
C2-O5,1.358
O5-C6,1.379
C6:C7,1.372
C7:C8,1.407
C8:C9,1.430
C9-S10,1.769
S10-C11,1.816
C11-C12,1.526
C12-C13,1.526
C13-C14,1.536
C14-C15,1.528
C15-O16,1.420
O16-C17,1.420
C17-C18,1.530
C9:C19,1.375
C19:C20,1.415
C20:C21,1.368
C21:C22,1.416
C22:C23,1.411
C23:N24,1.317
N24:C6,1.335
C22:C8,1.418
C18-C11,1.536
C18-C14,1.559

angle,value (degrees)
F1-C2-F3,108.1
F1-C2-F4,108.2
F1-C2-O5,106.2
F3-C2-F4,108.6
F3-C2-O5,112.9
F4-C2-O5,112.7
C2-O5-C6,120.3
O5-C6-C7,115.6
O5-C6-N24,118.6
C7-C6-N24,125.9
C6-C7-C8,117.9
C7-C8-C9,123.7
C7-C8-C22,117.7
C9-C8-C22,118.6

### NCc1ccc(S)nc1

bond,length (Å)
N1-C2,1.462
C2-C3,1.503
C3:C4,1.397
C4:C5,1.381
C5:C6,1.399
C6-S7,1.763
C6:N8,1.328
N8:C9,1.340
C9:C3,1.386

angle,value (degrees)
N1-C2-C3,110.3
C2-C3-C4,121.4
C2-C3-C9,121.4
C4-C3-C9,117.2
C3-C4-C5,119.5
C4-C5-C6,118.3
C5-C6-S7,118.5
C5-C6-N8,123.4
S7-C6-N8,118.2
C6-N8-C9,117.1
N8-C9-C3,124.5

### O=S(=O)(c1ccncc1)[C@H]1C[C@@H](Nc2c[nH]cn2)S1

bond,length (Å)
O1=S2,1.434
S2=O3,1.437
S2-C4,1.765
C4:C5,1.388
C5:C6,1.390
C6:N7,1.335
N7:C8,1.335
C8:C9,1.391
S2-C10,1.791
C10-C11,1.539
C11-C12,1.533
C12-N13,1.406
N13-C14,1.391
C14:C15,1.373
C15:N16,1.383
N16:C17,1.352
C17:N18,1.313
C12-S19,1.906
C9:C4,1.387
S19-C10,1.815
N18:C14,1.369

angle,value (degrees)
O1-S2-O3,120.3
O1-S2-C4,108.6
O1-S2-C10,106.8
O3-S2-C4,108.0
O3-S2-C10,108.3
C4-S2-C10,103.6
S2-C4-C5,119.6
S2-C4-C9,120.2
C5-C4-C9,120.2
C4-C5-C6,117.4
C5-C6-N7,123.6
C6-N7-C8,117.6
N7-C8-C9,123.8
C8-C9-C4,117.3